## Acidities of Oc1cccc(CCC(F)(F)F)c1, calculated (gas phase, 298.15 K, ±0.6 kcal/mol)

ion formed: atom; deprotonation enthalpy (kcal/mol)
[O-]c1cccc(CCC(F)(F)F)c1: O; 343.4